Relaxed molecules: calculated positions (Å); atoms in no particular order

Positions:
H1 -1.966 -1.227 -1.728
C2 0.493 -1.914 0.029
H3 -2.674 3.546 -3.256
N4 -0.158 -2.994 0.211
H5 0.392 -2.230 -2.058
C6 -1.486 -0.257 -1.768
C7 -1.652 2.151 -1.981
C8 1.036 -1.021 1.097
C9 0.178 -0.276 1.906
H10 -1.467 -3.435 1.760
C11 0.690 0.582 2.871
C12 2.415 -0.887 1.263
C13 -0.396 -3.482 1.560
H14 0.135 -2.937 2.342
H15 1.570 1.161 -1.546
C16 -2.249 0.890 -1.942
H17 -1.973 4.270 -1.813
C18 2.066 0.701 3.040
C19 -0.101 -0.177 -1.632
H20 0.215 3.195 -1.856
H21 -3.444 3.303 -1.695
C22 -2.481 3.386 -2.195
C23 2.927 -0.036 2.236
H24 -3.324 0.807 -2.046
C25 0.701 -1.431 -1.386
H26 3.997 0.052 2.363
H27 3.087 -1.457 0.634
H28 0.017 1.160 3.489
H29 -0.892 -0.364 1.766
H30 -0.109 -4.531 1.595
C31 0.498 1.078 -1.666
C32 -0.270 2.227 -1.838
H33 1.761 -1.224 -1.548
H34 2.464 1.368 3.792

SMILES: C/N=C(/Cc1ccc(C)cc1)c1ccccc1

Positions:
H1 1.531 -1.905 2.309
H2 -1.922 2.904 -1.974
H3 -2.236 -1.890 -1.958
H4 -0.396 3.708 -1.308
C5 -1.298 0.400 -1.178
H6 -1.187 -2.813 -1.026
C7 2.143 -0.060 1.279
H8 1.268 -0.372 3.285
O9 0.662 -2.309 0.035
C10 -0.557 1.626 -0.982
H11 2.496 0.932 1.514
H12 -2.174 0.486 -1.815
C13 -0.982 2.812 -1.445
C14 0.163 -1.200 0.144
C15 -0.989 -0.846 -0.744
C16 0.640 -0.245 1.171
H17 0.014 0.607 1.374
C18 1.420 -0.832 2.322
H19 0.400 1.581 -0.480
H20 2.732 -0.620 0.569
N21 -1.732 -1.965 -1.091

SMILES: C=C/C=C(/N)C(=O)C1CC1

Positions:
C1 -2.724 1.541 1.198
C2 1.668 1.565 -1.323
H3 -0.805 1.615 0.367
H4 2.429 1.631 -0.560
H5 2.598 -0.240 -2.164
C6 0.083 -2.494 1.192
H7 1.409 0.589 -3.292
O8 2.113 -0.941 0.171
H9 -1.988 -0.941 1.680
H10 0.965 -2.532 1.830
C11 0.722 0.383 -1.198
H12 0.239 -3.162 0.345
C13 -1.257 -0.405 1.085
C14 -1.558 0.994 0.832
H15 -3.491 0.949 1.682
H16 -2.935 2.586 1.025
H17 1.242 2.498 -1.656
H18 -0.306 0.533 -1.484
C19 0.982 -0.553 -0.077
C20 1.769 0.439 -2.286
C21 -0.155 -1.086 0.724
F22 -0.998 -2.969 1.912

SMILES: C=C/C=C(/CF)C(=O)C1CC1

Positions:
C1 -0.642 1.120 -1.210
C2 3.560 -1.438 1.621
H3 -3.579 1.764 -0.857
H4 -4.245 0.905 -2.252
H5 3.972 -1.993 0.783
O6 1.092 1.938 0.902
C7 0.011 0.098 1.988
C8 1.369 -0.385 2.451
C9 -3.402 0.957 -1.565
H10 1.275 -1.121 3.253
H11 -3.313 0.023 -1.015
C12 2.149 -1.015 1.317
O13 1.657 -1.154 0.217
N14 -0.918 1.234 0.032
H15 3.595 -2.041 2.528
H16 1.959 0.441 2.850
H17 -0.549 0.534 2.817
H18 4.163 -0.548 1.799
H19 -0.603 -0.277 -3.819
C20 -1.602 -0.272 -3.386
H21 0.389 0.945 -1.534
H22 -1.708 -1.128 -2.720
P23 -1.885 1.323 -2.517
H24 -2.320 -0.359 -4.200
H25 -0.586 -0.717 1.584
C26 0.162 1.165 0.931

SMILES: CC(=O)CCC(=O)/N=C/P(C)C

Positions:
N1 -0.393 -1.164 6.317
C2 -0.381 -0.830 5.208
H3 0.733 -1.475 0.813
C4 -0.330 0.837 -0.242
H5 1.863 0.810 -4.561
C6 -0.322 0.373 1.150
H7 2.079 -0.433 -3.316
P8 0.028 0.891 -2.978
H9 -0.721 -0.314 -4.942
H10 -0.742 1.831 -0.395
H11 -1.406 1.418 4.206
C12 1.768 0.597 -3.497
H13 -0.256 -1.459 -3.669
C14 -0.943 0.791 3.459
C15 0.258 -0.838 1.546
C16 0.104 0.164 -1.318
C17 -0.758 -0.511 -3.871
H18 -1.804 -0.592 -3.577
H19 -1.366 2.117 1.834
H20 0.513 -0.838 -1.210
H21 0.689 -2.170 3.170
C22 0.240 -1.235 2.870
H23 2.430 1.271 -2.954
C24 -0.363 -0.421 3.834
C25 -0.917 1.177 2.127

SMILES: CP(C)/C=C/c1ccc(C#N)cc1

Positions:
H1 0.682 1.899 -1.261
H2 1.082 -0.639 2.153
C3 0.090 -0.190 2.130
C4 -0.438 -1.145 -0.709
H5 0.931 2.469 0.385
Si6 -0.343 0.374 0.409
H7 -2.802 0.424 0.735
H8 0.790 -0.363 -2.376
H9 0.086 0.653 2.823
N10 0.735 -2.042 -0.985
N11 2.962 -1.401 -0.021
C12 -2.051 1.120 0.359
H13 -2.096 2.018 0.977
H14 -0.628 -0.925 2.497
H15 -1.326 -1.757 -0.596
H16 -2.333 1.403 -0.656
C17 1.925 -1.659 -0.477
H18 -0.288 -1.769 -2.846
C19 0.183 -1.201 -2.059
H20 1.922 1.152 -0.240
C21 0.919 1.578 -0.245

SMILES: C[Si](C)(C)[C@H]1CN1C#N

Positions:
H1 -3.828 0.460 -1.699
H2 -0.058 0.412 -3.694
C3 -0.344 2.851 0.299
C4 -1.982 0.367 -2.769
H5 0.901 1.885 -1.928
O6 -0.475 2.224 2.619
H7 -0.642 -2.496 0.272
H8 1.658 -3.308 2.128
H9 -0.689 -0.422 1.704
C10 -2.799 0.781 -1.732
H11 -2.882 1.943 0.064
H12 3.090 -2.092 0.414
C13 1.130 -1.504 1.066
H14 2.525 -0.572 -0.298
F15 -2.494 -0.435 -3.716
C16 0.374 -2.251 -0.039
H17 3.074 -0.603 1.375
C18 -0.658 0.754 -2.864
N19 0.804 0.912 1.223
C20 0.343 -0.262 1.368
H21 0.890 -3.182 -0.275
C22 1.160 -2.360 2.335
C23 -0.137 1.583 -1.876
H24 0.152 -2.579 2.690
C25 -0.926 2.020 -0.815
H26 -1.026 3.639 0.612
C27 -0.053 1.989 1.512
H28 1.701 -1.853 3.133
C29 -2.259 1.612 -0.756
H30 0.317 -1.648 -0.946
C31 2.541 -1.170 0.612
H32 0.593 3.305 -0.023

SMILES: CC(C)(C)/C=N/C(=O)Cc1ccc(F)cc1